**Isomers (calculated, gas phase, 298.15 K)**

C8H11NO4 (±1 kJ/mol)

| isomer | enthalpy above the lowest of these (kJ/mol) |
| --- | --- |
| C=CCCC(=O)O/N=C/OC(C)=O | 4.7 |
| C=CCCC(=O)O/N=C\OC(C)=O | 0.0 |

C13H18O (±1 kJ/mol)

| isomer | enthalpy above the lowest of these (kJ/mol) |
| --- | --- |
| COC/C=C\c1cccc(C(C)C)c1 | 5.1 |
| COC/C=C/c1cccc(C(C)C)c1 | 0.0 |

C7H18O2SSi (±2 kJ/mol)

| isomer | enthalpy above the lowest of these (kJ/mol) |
| --- | --- |
| C[S@@](=O)C[C@H](CO)[Si](C)(C)C | 56.5 |
| C[S@@](=O)[C@H](CO)C[Si](C)(C)C | 52.9 |
| C[Si](C)(C)CCCS(C)(=O)=O | 0.0 |